Bonds broken and formed, computed (isolated molecules, 298.15 K, bond dissociation enthalpies in kJ/mol, ±2 kJ/mol):

COCC=COCCC(C)=O + water, O → COCC=COCCC(=O)O + methane, C; broken C-C in COCC=COCCC(C)=O 356.1, O-H in water, O 496.4; formed C-O in COCC=COCCC(=O)O 460.3, C-H in methane, C 438.0; ΔH 852.5 - 898.3 = -45.8 kJ/mol

C#Cc1ccc(CN)c(C(=O)OC)c1 + hydrogen chloride, Cl → C#Cc1ccc(C(N)Cl)c(C(=O)OC)c1 + hydrogen, [H][H]; broken C-H in C#Cc1ccc(CN)c(C(=O)OC)c1 325.0, Cl-H in hydrogen chloride, Cl 431.1; formed C-Cl in C#Cc1ccc(C(N)Cl)c(C(=O)OC)c1 273.1, H-H in hydrogen, [H][H] 435.4; ΔH 756.1 - 708.5 = 47.6 kJ/mol

CC1COC([N+](=O)[O-])C1 + chloromethane, CCl → nitromethane, C[N+](=O)[O-] + CC1COC(Cl)C1; broken N-C in CC1COC([N+](=O)[O-])C1 252.1, C-Cl in chloromethane, CCl 349.7; formed N-C in nitromethane, C[N+](=O)[O-] 253.2, C-Cl in CC1COC(Cl)C1 350.0; ΔH 601.8 - 603.2 = -1.4 kJ/mol